**Isomers, computed (gas phase, 298.15 K, ±1.1 kJ/mol)**

**C11H12BFO2**

isomer: relative enthalpy (kJ/mol)
- OB(O)/C=C/[C@@H]1C[C@@H]1c1ccc(F)cc1: 1.7
- OB(O)/C=C/[C@@H]1C[C@H]1c1ccc(F)cc1: 0.0
- OB(O)/C=C\[C@@H]1C[C@@H]1c1ccc(F)cc1: 6.6
- OB(O)/C=C\[C@@H]1C[C@H]1c1ccc(F)cc1: 2.9

**C14H19NO**

- C/N=C(\Cc1ccc(OC)cc1)C1CCC1: 0.0
- C/N=C(/Cc1ccc(OC)cc1)C1CCC1: 1.3